## Reaction enthalpies from bond strengths (computed, isolated molecules, 298.15 K, bond dissociation enthalpies in kJ/mol, ±2 kJ/mol)

C=CCNC(=O)C(C)N + BrBr -> CC(N)C(=O)NCBr + C=CBr; broken C-C in C=CCNC(=O)C(C)N 390, Br-Br in BrBr 192; formed C-Br in CC(N)C(=O)NCBr 270, C-Br in C=CBr 334; ΔH 582 - 604 = -22 kJ/mol

O=CC[SiH3] + BrBr -> [SiH3]CBr + O=CBr; broken C-C in O=CC[SiH3] 345, Br-Br in BrBr 192; formed C-Br in [SiH3]CBr 282, C-Br in O=CBr 283; ΔH 537 - 565 = -28 kJ/mol